# Calculated heats of reaction (gas phase, 298.15 K, machine-learned potential, ±2 kJ/mol)

| reaction | type | reaction enthalpy (kJ/mol) |
| --- | --- | --- |
| CP(C)(=O)CN + ClCl (chlorine) → CP(=O)(CN)CCl + Cl (hydrogen chloride) | chlorination of a saturated carbon | -105.6 |
| CP(C)(=O)CN + ClCl (chlorine) → CP(C)(=O)C(N)Cl + Cl (hydrogen chloride) | chlorination of a saturated carbon | -138.2 |
| CP(C)(=O)CS(C)(=O)=O + ClCl (chlorine) → CP(=O)(CCl)CS(C)(=O)=O + Cl (hydrogen chloride) | chlorination of a saturated carbon | -102.7 |
| CP(C)(=O)CS(C)(=O)=O + ClCl (chlorine) → CP(C)(=O)CS(=O)(=O)CCl + Cl (hydrogen chloride) | chlorination of a saturated carbon | -98.2 |